Computed enthalpies of homolysis (isolated molecules, 298.15 K, some bonds left out, from a machine-learned potential, ±2 kJ/mol)

CC(C)C1CC(Br)C(=O)O1

bond  radicals formed                 enthalpy of homolysis (kJ/mol)
C-C   [CH3] + C[CH]C1CC(Br)C(=O)O1    375
C-C   C[CH]C + O=C1O[CH]CC1Br         376
C-Br  CC(C)C1C[CH]C(=O)O1 + [Br]      263
C-H   [CH2]C(C)C1CC(Br)C(=O)O1 + [H]  428
C-H   C[C](C)C1CC(Br)C(=O)O1 + [H]    410
C-H   CC(C)[C]1CC(Br)C(=O)O1 + [H]    408
C-H   CC(C)C1[CH]C(Br)C(=O)O1 + [H]   406
C-H   CC(C)C1C[C](Br)C(=O)O1 + [H]    387

CN(C)C(O)C(=O)OCBr

bond  radicals formed               enthalpy of homolysis (kJ/mol)
C-N   [CH3] + C[N]C(O)C(=O)OCBr     342
C-N   C[N]C + O=C([CH]O)OCBr        284
C-O   CN(C)[CH]C(=O)OCBr + [OH]     331
C-C   CN(C)[CH]O + O=[C]OCBr        369
C-O   CN(C)C(O)[C]=O + [O]CBr       406
C-Br  [CH2]OC(=O)C(O)N(C)C + [Br]   285
C-H   [CH2]N(C)C(O)C(=O)OCBr + [H]  394
C-H   CN(C)[C](O)C(=O)OCBr + [H]    342
O-H   CN(C)C([O])C(=O)OCBr + [H]    468
C-H   CN(C)C(O)C(=O)O[CH]Br + [H]   419

CCC1CNC1=O

bond  radicals formed        enthalpy of homolysis (kJ/mol)
C-C   [CH3] + [CH2]C1CNC1=O  373
C-C   [CH2]C + O=C1[CH]CN1   378
C-H   [CH2]CC1CNC1=O + [H]   426
C-H   C[CH]C1CNC1=O + [H]    410
C-H   CC[C]1CNC1=O + [H]     408
C-H   CCC1[CH]NC1=O + [H]    410
N-H   CCC1C[N]C1=O + [H]     453